Conformers (computed, isolated molecules, atoms numbered as in the SMILES, hydrogens last, ±0.4 kJ/mol)

**C=Cc1cccc(NCNC(C)=O)c1**

conformer,shape,relative energy (kJ/mol)
1,C1-C2-C3-C4 169°; C6-C7-N8-C9 155°; C7-N8-C9-N10 -60°; N8-C9-N10-C11 -64°; C9-N10-C11-C12 171°,0.0
2,C1-C2-C3-C4 -178°; C6-C7-N8-C9 155°; C7-N8-C9-N10 -60°; N8-C9-N10-C11 -64°; C9-N10-C11-C12 172°,0.1
3,C1-C2-C3-C4 -177°; C6-C7-N8-C9 -37°; C7-N8-C9-N10 -58°; N8-C9-N10-C11 -65°; C9-N10-C11-C12 174°,1.1
4,C1-C2-C3-C4 1°; C6-C7-N8-C9 26°; C7-N8-C9-N10 61°; N8-C9-N10-C11 66°; C9-N10-C11-C12 -174°,1.3
5,C1-C2-C3-C4 4°; C6-C7-N8-C9 -169°; C7-N8-C9-N10 -85°; N8-C9-N10-C11 120°; C9-N10-C11-C12 -176°,6.9

**C=Cc1cccc(NCSC)c1**

conformer,shape,relative energy (kJ/mol)
1,C1-C2-C3-C4 -6°; C6-C7-N8-C9 162°; C7-N8-C9-S10 -60°; N8-C9-S10-C11 -60°,0.0
2,C1-C2-C3-C4 -167°; C6-C7-N8-C9 -161°; C7-N8-C9-S10 -85°; N8-C9-S10-C11 -60°,1.0
3,C1-C2-C3-C4 -4°; C6-C7-N8-C9 -17°; C7-N8-C9-S10 -178°; N8-C9-S10-C11 -68°,1.6
4,C1-C2-C3-C4 -11°; C6-C7-N8-C9 -164°; C7-N8-C9-S10 175°; N8-C9-S10-C11 70°,2.0
5,C1-C2-C3-C4 167°; C6-C7-N8-C9 -18°; C7-N8-C9-S10 -177°; N8-C9-S10-C11 -70°,2.1

**CC(=O)CNc1cccc(-c2ccccc2)c1**

conformer,shape,relative energy (kJ/mol)
1,C1-C2-C4-N5 -170°; C2-C4-N5-C6 -160°; C4-N5-C6-C7 162°; C9-C10-C11-C12 -38°,0.0
2,C1-C2-C4-N5 168°; C2-C4-N5-C6 161°; C4-N5-C6-C7 -162°; C9-C10-C11-C12 141°,0.1
3,C1-C2-C4-N5 -170°; C2-C4-N5-C6 -159°; C4-N5-C6-C7 -20°; C9-C10-C11-C12 -142°,0.5
4,C1-C2-C4-N5 -171°; C2-C4-N5-C6 -159°; C4-N5-C6-C7 -21°; C9-C10-C11-C12 141°,0.7
5,C1-C2-C4-N5 -172°; C2-C4-N5-C6 -162°; C4-N5-C6-C7 -20°; C9-C10-C11-C12 -142°,0.8